Calculated enthalpies of homolysis (gas phase, 298.15 K, machine-learned potential, ±0.02 eV)

**C=C(C)C(CC#N)=NO**

bond,radicals formed,enthalpy of homolysis (eV)
N-O,C=C(C)C(=[N])CC#N + [OH],2.756
O-H,C=C(C)C(CC#N)=N[O] + [H],3.659
C-H,C=C(C)C([CH]C#N)=NO + [H],3.718
C-C,C=C(C)[C]=NO + [CH2]C#N,3.738
C-H,[CH2]C(=C)C(CC#N)=NO + [H],3.948
C-C,C=[C]C(CC#N)=NO + [CH3],4.090
C-C,[CH2]C(=NO)C(=C)C + [C]#N,4.676
C-C,C=[C]C + N#CC[C]=NO,4.755
C-H,[CH]=C(C)C(CC#N)=NO + [H],4.836

**C=C(C)CC=NO**

bond,radicals formed,enthalpy of homolysis (eV)
N-O,C=C(C)CC=[N] + [OH],2.670
C-H,C=C(C)[CH]C=NO + [H],3.450
C-C,[CH2]C(=C)C + [CH]=NO,3.640
C-C,C=[C]C + [CH2]C=NO,3.648
O-H,C=C(C)CC=N[O] + [H],3.648
C-H,[CH2]C(=C)CC=NO + [H],3.850
C-C,C=[C]CC=NO + [CH3],4.355
C-H,C=C(C)C[C]=NO + [H],4.540
C-H,[CH]=C(C)CC=NO + [H],4.864

**C=CC(C)=NO**

bond,radicals formed,enthalpy of homolysis (eV)
N-O,C=CC(C)=[N] + [OH],2.740
O-H,C=CC(C)=N[O] + [H],3.629
C-H,[CH2]C(C=C)=NO + [H],3.950
C-C,C=C[C]=NO + [CH3],4.152
C-H,C=[C]C(C)=NO + [H],4.507
C-C,[CH]=C + C[C]=NO,4.748
C-H,[CH]=CC(C)=NO + [H],4.810

**C=CCC(=NO)C1CO1**

bond,radicals formed,enthalpy of homolysis (eV)
N-O,C=CCC(=[N])C1CO1 + [OH],2.698
C-H,C=C[CH]C(=NO)C1CO1 + [H],3.519
O-H,C=CCC(=N[O])C1CO1 + [H],3.626
C-C,[CH2]C=C + ON=[C]C1CO1,3.637
C-C,[CH]=C + [CH2]C(=NO)C1CO1,3.764
C-H,C=CCC(=NO)[C]1CO1 + [H],4.092
C-C,C=CC[C]=NO + [CH]1CO1,4.414
C-H,C=CCC(=NO)C1[CH]O1 + [H],4.515
C-H,C=[C]CC(=NO)C1CO1 + [H],4.725
C-H,[CH]=CCC(=NO)C1CO1 + [H],4.770

**C=CCC(C#N)=NO**

bond,radicals formed,enthalpy of homolysis (eV)
N-O,C=CCC(=[N])C#N + [OH],2.816
C-H,C=C[CH]C(C#N)=NO + [H],3.319
C-C,[CH2]C=C + N#C[C]=NO,3.558
O-H,C=CCC(C#N)=N[O] + [H],3.674
C-C,[CH]=C + [CH2]C(C#N)=NO,3.771
C-H,C=[C]CC(C#N)=NO + [H],4.733
C-H,[CH]=CCC(C#N)=NO + [H],4.843
C-C,C=CC[C]=NO + [C]#N,5.302

**C=CCC(C)=NO**

bond,radicals formed,enthalpy of homolysis (eV)
N-O,C=CCC(C)=[N] + [OH],2.693
C-H,C=C[CH]C(C)=NO + [H],3.384
C-C,[CH2]C=C + C[C]=NO,3.544
O-H,C=CCC(C)=N[O] + [H],3.705
C-C,[CH]=C + [CH2]C(C)=NO,3.782
C-H,[CH2]C(CC=C)=NO + [H],3.892
C-C,C=CC[C]=NO + [CH3],4.253
C-H,C=[C]CC(C)=NO + [H],4.707
C-H,[CH]=CCC(C)=NO + [H],4.823